Computed bond strengths (gas phase, 298.15 K, ±0.5 kcal/mol)

COCC(O)C=CC=O

bond: radicals formed; bond dissociation enthalpy (kcal/mol)
C-O: methyl radical ([CH3]) + [O]CC(O)C=CC=O; 84.2
C-O: methoxy radical (C[O]) + [CH2]C(O)C=CC=O; 87.6
C-C: [CH2]OC + O=CC=C[CH]O; 57.1
C-O: COC[CH]C=CC=O + hydroxyl radical ([OH]); 80.0
C-C: COC[CH]O + [CH]=CC=O; 98.4
C-C: [CH]=CC(O)COC + formyl radical ([CH]=O); 97.6
C-H: [CH2]OCC(O)C=CC=O + hydrogen atom ([H]); 96.4
C-H: CO[CH]C(O)C=CC=O + hydrogen atom ([H]); 95.7
C-H: COC[C](O)C=CC=O + hydrogen atom ([H]); 68.1
O-H: COCC([O])C=CC=O + hydrogen atom ([H]); 109.7
C-H: COCC(O)[C]=CC=O + hydrogen atom ([H]); 111.2
C-H: COCC(O)C=[C]C=O + hydrogen atom ([H]); 109.9
C-H: COCC(O)C=C[C]=O + hydrogen atom ([H]); 90.7

CC(C)C1COC(S)C1

C-C: methyl radical ([CH3]) + C[CH]C1COC(S)C1; 88.6
C-C: isopropyl radical (C[CH]C) + SC1C[CH]CO1; 86.0
C-S: CC(C)C1C[CH]OC1 + sulfanyl radical ([SH]); 71.3
C-H: [CH2]C(C)C1COC(S)C1 + hydrogen atom ([H]); 101.9
C-H: C[C](C)C1COC(S)C1 + hydrogen atom ([H]); 97.4
C-H: CC(C)[C]1COC(S)C1 + hydrogen atom ([H]); 96.9
C-H: CC(C)C1[CH]OC(S)C1 + hydrogen atom ([H]); 94.6
C-H: CC(C)C1CO[C](S)C1 + hydrogen atom ([H]); 92.0
S-H: CC(C)C1COC([S])C1 + hydrogen atom ([H]); 87.8
C-H: CC(C)C1[CH]C(S)OC1 + hydrogen atom ([H]); 97.5

vinylcyclopropane (C=CC1CC1)

C-C: vinyl radical ([CH]=C) + [CH]1CC1; 109.4
C-H: [CH]=CC1CC1 + hydrogen atom ([H]); 110.3
C-H: C=[C]C1CC1 + hydrogen atom ([H]); 106.4
C-H: C=C[C]1CC1 + hydrogen atom ([H]); 94.7
C-H: C=CC1[CH]C1 + hydrogen atom ([H]); 107.3